**Electron affinities of radicals, computed (gas phase, 298.15 K, from a machine-learned potential, ±0.02 eV)**

radical: anion | electron affinity (eV)
- [CH2]C(=O)Oc1ccc(CC)nc1: [CH2-]C(=O)Oc1ccc(CC)nc1 | 2.286
- [CH2]C(=O)Oc1ccc(CC)cn1: [CH2-]C(=O)Oc1ccc(CC)cn1 | 2.251
- CCc1ccc([S])nc1: CCc1ccc([S-])nc1 | 2.521